# Tautomers, calculated (gas phase, 298.15 K, ±1.5 kJ/mol)

| tautomer A | tautomer B | ΔH (A to B) (kJ/mol) | ΔG (A to B) (kJ/mol) |
| --- | --- | --- | --- |
| C#Cc1coc(O)n1 | C#Cc1coc(=O)[nH]1 | -41 | -42 |